## Calculated conformers (isolated molecules, atoms numbered as in the SMILES, hydrogens last, from a machine-learned potential, ±0.4 kJ/mol)

### O=Cc1cc(N(/C=N\O)c2ncno2)ncn1

| conformer | shape | ΔE (kJ/mol) |
| --- | --- | --- |
| 1 | O1-C2-C3-C4 1°; C4-C5-N6-C7 -171°; C5-N6-C7-N8 -136°; C7-N8-O9-H21 -178°; C5-N6-C10-N11 31° | 0.0 |
| 2 | O1-C2-C3-C4 -1°; C4-C5-N6-C7 155°; C5-N6-C7-N8 -54°; C7-N8-O9-H21 -179°; C5-N6-C10-N11 -1° | 3.8 |
| 3 | O1-C2-C3-C4 -1°; C4-C5-N6-C7 149°; C5-N6-C7-N8 -49°; C7-N8-O9-H21 -178°; C5-N6-C10-N11 -179° | 5.2 |
| 4 | O1-C2-C3-C4 -1°; C4-C5-N6-C7 164°; C5-N6-C7-N8 146°; C7-N8-O9-H21 -180°; C5-N6-C10-N11 128° | 5.2 |
| 5 | O1-C2-C3-C4 -1°; C4-C5-N6-C7 30°; C5-N6-C7-N8 41°; C7-N8-O9-H21 177°; C5-N6-C10-N11 -167° | 7.7 |

### C=C/C=C(/C(=O)c1cccs1)[N+](=O)[O-]

| conformer | shape | ΔE (kJ/mol) |
| --- | --- | --- |
| 1 | C1-C2-C3-C4 179°; C3-C4-C5-O6 26°; C4-C5-C7-C8 13°; C3-C4-N12-O13 52° | 0.0 |
| 2 | C1-C2-C3-C4 179°; C3-C4-C5-O6 -143°; C4-C5-C7-C8 23°; C3-C4-N12-O13 54° | 4.7 |
| 3 | C1-C2-C3-C4 -179°; C3-C4-C5-O6 -30°; C4-C5-C7-C8 168°; C3-C4-N12-O13 134° | 6.8 |
| 4 | C1-C2-C3-C4 -179°; C3-C4-C5-O6 143°; C4-C5-C7-C8 163°; C3-C4-N12-O13 125° | 8.0 |
| 5 | C1-C2-C3-C4 39°; C3-C4-C5-O6 14°; C4-C5-C7-C8 11°; C3-C4-N12-O13 -107° | 16.8 |

### NCC(=O)c1cccc(Cl)c1

| conformer | shape | ΔE (kJ/mol) |
| --- | --- | --- |
| 1 | H12-N1-C2-C3 -58°; N1-C2-C3-O4 0°; C2-C3-C5-C6 -180° | 0.0 |
| 2 | H12-N1-C2-C3 -56°; N1-C2-C3-O4 0°; C2-C3-C5-C6 -1° | 0.0 |
| 3 | H12-N1-C2-C3 -143°; N1-C2-C3-O4 10°; C2-C3-C5-C6 177° | 3.2 |
| 4 | H12-N1-C2-C3 142°; N1-C2-C3-O4 -9°; C2-C3-C5-C6 3° | 3.4 |

### C#C[C@@H](CBr)c1nnsn1

| conformer | shape | ΔE (kJ/mol) |
| --- | --- | --- |
| 1 | C2-C3-C4-Br5 -176°; C2-C3-C6-N7 -71° | 0.0 |
| 2 | C2-C3-C4-Br5 -65°; C2-C3-C6-N7 -72° | 6.0 |
| 3 | C2-C3-C4-Br5 66°; C2-C3-C6-N7 -3° | 8.4 |